Relaxed molecules: computed positions (Å); atoms in the order of the SMILES, hydrogens last

# COCc1cc(C(F)(F)F)n[nH]1

atom x y z
C1 2.547 -1.220 -2.252
O2 1.667 -0.375 -1.542
C3 0.858 -1.102 -0.647
C4 -0.032 -0.131 0.052
C5 -1.006 -0.280 1.016
C6 -1.461 1.030 1.240
C7 -2.522 1.475 2.189
F8 -3.023 0.421 2.848
F9 -3.540 2.076 1.567
F10 -2.060 2.333 3.102
N11 -0.833 1.925 0.488
N12 0.028 1.189 -0.222
H13 3.217 -1.747 -1.569
H14 3.130 -0.591 -2.916
H15 1.990 -1.954 -2.842
H16 1.478 -1.638 0.080
H17 0.259 -1.844 -1.188
H18 -1.342 -1.186 1.486
H19 0.645 1.621 -0.886

Aromatic bonds: C4:C5, C4:N12, C5:C6, C6:N11, N11:N12

Angles: C1–O2–C3 112°, O2–C3–C4 108°, C3–C4–C5 133°, C3–C4–N12 121°, C5–C4–N12 106°, C4–C5–C6 104°, C5–C6–C7 128°, C5–C6–N11 113°, C7–C6–N11 120°, C6–C7–F8 110°, C6–C7–F9 112°, C6–C7–F10 112°, F8–C7–F9 107°, F8–C7–F10 107°, F9–C7–F10 107°, C6–N11–N12 104°, C4–N12–N11 114°

# Nc1ccc(-c2ccnc(-c3ccco3)n2)cc1

atom x y z
N1 2.645 4.727 -0.601
C2 1.856 3.583 -0.661
C3 1.923 2.618 0.349
C4 1.181 1.454 0.261
C5 0.350 1.208 -0.836
C6 -0.432 -0.039 -0.899
C7 -1.194 -0.410 -2.009
C8 -1.893 -1.603 -1.933
N9 -1.861 -2.398 -0.866
C10 -1.093 -1.963 0.142
C11 -1.044 -2.833 1.310
C12 -1.673 -4.012 1.576
C13 -1.243 -4.405 2.878
C14 -0.390 -3.434 3.297
O15 -0.256 -2.469 2.356
N16 -0.386 -0.834 0.179
C17 0.289 2.177 -1.842
C18 1.028 3.345 -1.760
H19 2.306 5.506 -1.138
H20 2.924 5.000 0.326
H21 2.563 2.787 1.205
H22 1.231 0.714 1.046
H23 -1.246 0.193 -2.902
H24 -2.504 -1.938 -2.762
H25 -2.351 -4.517 0.913
H26 -1.527 -5.283 3.428
H27 0.179 -3.292 4.197
H28 -0.348 2.035 -2.703
H29 0.965 4.081 -2.551

Aromatic bonds: C2:C3, C2:C18, C3:C4, C4:C5, C5:C17, C6:C7, C6:N16, C7:C8, C8:N9, N9:C10, C10:N16, C11:C12, C11:O15, C12:C13, C13:C14, C14:O15, C17:C18

Angles: N1–C2–C3 121°, N1–C2–C18 121°, C3–C2–C18 119°, C2–C3–C4 121°, C3–C4–C5 121°, C4–C5–C6 120°, C4–C5–C17 118°, C6–C5–C17 122°, C5–C6–C7 123°, C5–C6–N16 117°, C7–C6–N16 120°, C6–C7–C8 117°, C7–C8–N9 123°, C8–N9–C10 115°, N9–C10–C11 115°, N9–C10–N16 127°, C11–C10–N16 118°, C10–C11–C12 131°, C10–C11–O15 118°, C12–C11–O15 110°, C11–C12–C13 106°, C12–C13–C14 106°, C13–C14–O15 111°, C11–O15–C14 107°, C6–N16–C10 118°, C5–C17–C18 121°, C2–C18–C17 120°

# CC(=O)C/C=N/C(=O)CC(F)(F)F

atom x y z
C1 0.032 3.628 -2.069
C2 0.407 2.449 -1.215
O3 0.995 2.563 -0.164
C4 -0.003 1.081 -1.739
C5 0.419 -0.009 -0.817
N6 -0.435 -0.801 -0.303
C7 0.094 -1.829 0.516
O8 0.999 -2.547 0.181
C9 -0.672 -1.952 1.813
C10 -0.146 -3.009 2.746
F11 -0.213 -4.229 2.219
F12 -0.878 -3.021 3.871
F13 1.118 -2.781 3.103
H14 0.452 3.517 -3.068
H15 0.393 4.543 -1.612
H16 -1.052 3.672 -2.178
H17 0.465 0.938 -2.718
H18 -1.082 1.052 -1.889
H19 1.482 -0.098 -0.591
H20 -0.659 -0.992 2.330
H21 -1.713 -2.177 1.583

Double bonds: C2=O3, C5=N6, C7=O8

Angles: C1–C2–O3 123°, C1–C2–C4 116°, O3–C2–C4 121°, C2–C4–C5 112°, C4–C5–N6 121°, C5–N6–C7 116°, N6–C7–O8 124°, N6–C7–C9 111°, O8–C7–C9 125°, C7–C9–C10 114°, C9–C10–F11 112°, C9–C10–F12 110°, C9–C10–F13 112°, F11–C10–F12 107°, F11–C10–F13 108°, F12–C10–F13 107°

# O=C1N[C@H](C2CC2)[C@H]1C(F)(F)F

atom x y z
O1 0.723 -1.407 -3.081
C2 0.479 -0.822 -2.063
N3 0.724 0.444 -1.619
C4 0.043 0.298 -0.327
C5 0.889 0.520 0.882
C6 0.916 1.888 1.507
C7 0.201 0.760 2.196
C8 -0.224 -1.175 -0.729
C9 -1.665 -1.575 -0.841
F10 -1.799 -2.800 -1.347
F11 -2.354 -0.734 -1.621
F12 -2.258 -1.568 0.363
H13 1.146 1.235 -2.075
H14 -0.873 0.890 -0.266
H15 1.812 -0.045 0.900
H16 1.847 2.231 1.928
H17 0.311 2.657 1.048
H18 -0.878 0.772 2.193
H19 0.650 0.341 3.082
H20 0.307 -1.909 -0.131

Double bond: O1=C2

Angles: O1–C2–N3 134°, O1–C2–C8 135°, N3–C2–C8 91°, C2–N3–C4 96°, N3–C4–C5 116°, N3–C4–C8 87°, C5–C4–C8 117°, C4–C5–C6 119°, C4–C5–C7 118°, C6–C5–C7 60°, C5–C6–C7 60°, C5–C7–C6 60°, C2–C8–C4 86°, C2–C8–C9 116°, C4–C8–C9 116°, C8–C9–F10 112°, C8–C9–F11 112°, C8–C9–F12 111°, F10–C9–F11 108°, F10–C9–F12 108°, F11–C9–F12 107°